Reaction energies, computed (gas phase, 298.15 K, ±3 kJ/mol)

reaction	type	ΔH (kJ/mol)	Gibbs energy of reaction (kJ/mol)
COC(C)(C)CC(C)(C)CCl + Cl → COC(C)(C)CC(C)(C)C + ClCl	reverse of the chlorination of a saturated carbon	123	122
CC(C)(C)CC(C)(C)OCCl + Cl → COC(C)(C)CC(C)(C)C + ClCl	reverse of the chlorination of a saturated carbon	134	131
CC(C)(C)C + COC(C)(C)C → COC(C)(C)CC(C)(C)C + C	reverse of the exchange of groups with methane	12	20
COc1c(C(N)=O)ccnc1[N+](=O)[O-] + O → COc1cnccc1C(N)=O + O[N+](=O)[O-]	reverse of the nitration of the aromatic ring with nitric acid	99	93
COc1cnc(Cl)cc1C(N)=O + Cl → COc1cnccc1C(N)=O + ClCl	reverse of the chlorination of the aromatic ring	125	123
NC(=O)c1ccncc1OCCl + Cl → COc1cnccc1C(N)=O + ClCl	reverse of the chlorination of a saturated carbon	119	116
COc1cnccc1C + NC=O → COc1cnccc1C(N)=O + C	reverse of the exchange of groups with methane	-29	-18
COc1cnccc1C(=O)O + N → COc1cnccc1C(N)=O + O	reverse of the hydrolysis of the C(=O)-N bond	-16	-17
COc1cncc(Cl)c1C(N)=O + Cl → COc1cnccc1C(N)=O + ClCl	reverse of the chlorination of the aromatic ring	97	97
COc1cnc([N+](=O)[O-])cc1C(N)=O + O → COc1cnccc1C(N)=O + O[N+](=O)[O-]	reverse of the nitration of the aromatic ring with nitric acid	117	111
CC(=O)NC1(Cl)CN1[N+](=O)[O-] + Cl → CC(=O)NC1CN1[N+](=O)[O-] + ClCl	reverse of the chlorination of a saturated carbon	117	114
O=C(CCl)NC1CN1[N+](=O)[O-] + Cl → CC(=O)NC1CN1[N+](=O)[O-] + ClCl	reverse of the chlorination of a saturated carbon	109	107
CC(=O)O + NC1CN1[N+](=O)[O-] → CC(=O)NC1CN1[N+](=O)[O-] + O	reverse of the hydrolysis of the C(=O)-N bond	-2	5
CC + O=CNC1CN1[N+](=O)[O-] → CC(=O)NC1CN1[N+](=O)[O-] + C	reverse of the exchange of groups with methane	-39	-36
ClC1CON(c2ccccc2)C1 + Cl → c1ccc(N2CCCO2)cc1 + ClCl	reverse of the chlorination of a saturated carbon	120	116
Clc1ccccc1N1CCCO1 + Cl → c1ccc(N2CCCO2)cc1 + ClCl	reverse of the chlorination of the aromatic ring	116	113
ClC1CCON1c1ccccc1 + Cl → c1ccc(N2CCCO2)cc1 + ClCl	reverse of the chlorination of a saturated carbon	125	123
Clc1cccc(N2CCCO2)c1 + Cl → c1ccc(N2CCCO2)cc1 + ClCl	reverse of the chlorination of the aromatic ring	124	122
O=[N+]([O-])c1cccc(N2CCCO2)c1 + O → c1ccc(N2CCCO2)cc1 + O[N+](=O)[O-]	reverse of the nitration of the aromatic ring with nitric acid	130	124
O=[N+]([O-])c1ccccc1N1CCCO1 + O → c1ccc(N2CCCO2)cc1 + O[N+](=O)[O-]	reverse of the nitration of the aromatic ring with nitric acid	105	99
O=C1OC(O)CC1[N+](=O)[O-] + Cl → O=C1OC(Cl)CC1[N+](=O)[O-] + O	reverse of the exchange of chlorine for hydroxyl	15	10
O=C1OC(Cl)CC1(Cl)[N+](=O)[O-] + Cl → O=C1OC(Cl)CC1[N+](=O)[O-] + ClCl	reverse of the chlorination of a saturated carbon	88	85
O=C1OC=CC1[N+](=O)[O-] + Cl → O=C1OC(Cl)CC1[N+](=O)[O-]	reverse of the loss of hydrogen chloride	-69	-23
NC1CC(Cl)OC1=O + 2 O → O=C1OC(Cl)CC1[N+](=O)[O-] + 3 [H][H]	reverse of the reduction of the nitro group with hydrogen	465	450
O=C1OC(Cl)(Cl)CC1[N+](=O)[O-] + Cl → O=C1OC(Cl)CC1[N+](=O)[O-] + ClCl	reverse of the chlorination of a saturated carbon	103	100
N#Cc1c[nH]c2cc(CN)c(Cl)cc12 + Cl → N#Cc1c[nH]c2cc(CN)ccc12 + ClCl	reverse of the chlorination of the aromatic ring	121	117
N#Cc1c([N+](=O)[O-])[nH]c2cc(CN)ccc12 + O → N#Cc1c[nH]c2cc(CN)ccc12 + O[N+](=O)[O-]	reverse of the nitration of the aromatic ring with nitric acid	106	100
N#Cc1c[nH]c2cc(C(N)Cl)ccc12 + Cl → N#Cc1c[nH]c2cc(CN)ccc12 + ClCl	reverse of the chlorination of a saturated carbon	141	137
CN + Cc1ccc2c(C#N)c[nH]c2c1 → N#Cc1c[nH]c2cc(CN)ccc12 + C	reverse of the exchange of groups with methane	-18	-8
C#N + Cc1c[nH]c2cc(CN)ccc12 → N#Cc1c[nH]c2cc(CN)ccc12 + C	reverse of the exchange of groups with methane	-48	-44
N#Cc1c[nH]c2c([N+](=O)[O-])c(CN)ccc12 + O → N#Cc1c[nH]c2cc(CN)ccc12 + O[N+](=O)[O-]	reverse of the nitration of the aromatic ring with nitric acid	125	116
N#Cc1c[nH]c2cc(CN)cc(Cl)c12 + Cl → N#Cc1c[nH]c2cc(CN)ccc12 + ClCl	reverse of the chlorination of the aromatic ring	117	115
NCc1ccc2c(C(N)=O)c[nH]c2c1 → N#Cc1c[nH]c2cc(CN)ccc12 + O	reverse of the addition of water to the C≡N bond	71	23
FC(F)(Cl)C1NC1Cl + Cl → FC(F)C1NC1Cl + ClCl	reverse of the chlorination of a saturated carbon	122	118
CC1NC1Cl + FCF → FC(F)C1NC1Cl + C	reverse of the exchange of groups with methane	-23	-16
FC(F)C1NC1(Cl)Cl + Cl → FC(F)C1NC1Cl + ClCl	reverse of the chlorination of a saturated carbon	106	103
OC1NC1C(F)F + Cl → FC(F)C1NC1Cl + O	reverse of the exchange of chlorine for hydroxyl	-2	-5
FC(F)C1=CN1 + Cl → FC(F)C1NC1Cl	reverse of the loss of hydrogen chloride	-233	-184
CC + O=CNC1CCCC1Cl → CC(=O)NC1CCCC1Cl + C	reverse of the exchange of groups with methane	-38	-37
CC(=O)NC1=CCCC1 + Cl → CC(=O)NC1CCCC1Cl	reverse of the loss of hydrogen chloride	-54	-9
O=C(CCl)NC1CCCC1Cl + Cl → CC(=O)NC1CCCC1Cl + ClCl	reverse of the chlorination of a saturated carbon	112	107
CC(=O)O + NC1CCCC1Cl → CC(=O)NC1CCCC1Cl + O	reverse of the hydrolysis of the C(=O)-N bond	-24	-19
CC(=O)NC1CCCC1O + Cl → CC(=O)NC1CCCC1Cl + O	reverse of the exchange of chlorine for hydroxyl	-14	-18
CC(=O)NC1C=CCC1 + Cl → CC(=O)NC1CCCC1Cl	reverse of the loss of hydrogen chloride	-64	-18
CC(=O)NC1CC(Cl)CC1Cl + Cl → CC(=O)NC1CCCC1Cl + ClCl	reverse of the chlorination of a saturated carbon	124	121
CCCF + NCC(O)CO → NCC(O)C(O)CCF + C	reverse of the exchange of groups with methane	-25	-17
NC=CC(O)CCF + O → NCC(O)C(O)CCF	reverse of the loss of water	-36	14
NCC(O)C=CCF + O → NCC(O)C(O)CCF	reverse of the loss of water	-55	-6
NCC(=O)C(O)CCF + [H][H] → NCC(O)C(O)CCF	reverse of the loss of hydrogen from the alcohol	-76	-35
NCC(O)C(O)(Cl)CCF + Cl → NCC(O)C(O)CCF + ClCl	reverse of the chlorination of a saturated carbon	142	137
NCC(O)C(=O)CCF + [H][H] → NCC(O)C(O)CCF	reverse of the loss of hydrogen from the alcohol	-65	-26
NCC(O)C(O)CC(F)Cl + Cl → NCC(O)C(O)CCF + ClCl	reverse of the chlorination of a saturated carbon	127	122
CC(O)C(O)CCF + CN → NCC(O)C(O)CCF + C	reverse of the exchange of groups with methane	-28	-21
NCCCc1cccc(C(N)=O)c1 → N#Cc1cccc(CCCN)c1 + O	reverse of the addition of water to the C≡N bond	71	24
N#Cc1cccc(CC(Cl)CN)c1 + Cl → N#Cc1cccc(CCCN)c1 + ClCl	reverse of the chlorination of a saturated carbon	130	127
CCCN + Cc1cccc(C#N)c1 → N#Cc1cccc(CCCN)c1 + C	reverse of the exchange of groups with methane	-17	-3
N#Cc1cc(CCCN)ccc1[N+](=O)[O-] + O → N#Cc1cccc(CCCN)c1 + O[N+](=O)[O-]	reverse of the nitration of the aromatic ring with nitric acid	102	95
N#Cc1ccc(Cl)c(CCCN)c1 + Cl → N#Cc1cccc(CCCN)c1 + ClCl	reverse of the chlorination of the aromatic ring	119	118
N#Cc1ccc([N+](=O)[O-])c(CCCN)c1 + O → N#Cc1cccc(CCCN)c1 + O[N+](=O)[O-]	reverse of the nitration of the aromatic ring with nitric acid	110	103
CCCc1cccc(C#N)c1 + CN → N#Cc1cccc(CCCN)c1 + C	reverse of the exchange of groups with methane	-23	-12
N#Cc1cccc(CCCN)c1Cl + Cl → N#Cc1cccc(CCCN)c1 + ClCl	reverse of the chlorination of the aromatic ring	117	114
COC(O)(C(Cl)Cl)N(C)C + Cl → COC(O)(CCl)N(C)C + ClCl	reverse of the chlorination of a saturated carbon	103	100
CN(C)C(O)(CCl)OCCl + Cl → COC(O)(CCl)N(C)C + ClCl	reverse of the chlorination of a saturated carbon	126	122
COC(O)(CO)N(C)C + Cl → COC(O)(CCl)N(C)C + O	reverse of the exchange of chlorine for hydroxyl	-20	-22
COC(=CCl)N(C)C + O → COC(O)(CCl)N(C)C	reverse of the loss of water	-77	-26
CCCl + COC(O)N(C)C → COC(O)(CCl)N(C)C + C	reverse of the exchange of groups with methane	-18	-7
CCl + COC(C)(O)N(C)C → COC(O)(CCl)N(C)C + C	reverse of the exchange of groups with methane	-12	-8
CC(=O)O + Nc1cc(C2CC2)on1 → CC(=O)Nc1cc(C2CC2)on1 + O	reverse of the hydrolysis of the C(=O)-N bond	-9	-4
CC + O=CNc1cc(C2CC2)on1 → CC(=O)Nc1cc(C2CC2)on1 + C	reverse of the exchange of groups with methane	-38	-37
CC(=O)Nc1noc(C2CC2)c1Cl + Cl → CC(=O)Nc1cc(C2CC2)on1 + ClCl	reverse of the chlorination of the aromatic ring	97	91
CC(=O)Nc1cc(C(C)C)on1 → CC(=O)Nc1cc(C2CC2)on1 + [H][H]	reverse of the opening of the three-membered ring with hydrogen	158	124
CCCc1cc(NC(C)=O)no1 → CC(=O)Nc1cc(C2CC2)on1 + [H][H]	reverse of the opening of the three-membered ring with hydrogen	153	120
O=C(CCl)Nc1cc(C2CC2)on1 + Cl → CC(=O)Nc1cc(C2CC2)on1 + ClCl	reverse of the chlorination of a saturated carbon	109	104
CC(=O)Nc1cc(C2CC2Cl)on1 + Cl → CC(=O)Nc1cc(C2CC2)on1 + ClCl	reverse of the chlorination of a saturated carbon	118	114
CC(=O)Nc1noc(C2CC2)c1[N+](=O)[O-] + O → CC(=O)Nc1cc(C2CC2)on1 + O[N+](=O)[O-]	reverse of the nitration of the aromatic ring with nitric acid	108	97